Relaxed molecules, calculated positions (Å). Atoms in the order of the SMILES, hydrogens last

{"atoms": ["C", "S", "O", "C", "O", "C", "S", "C", "C", "C", "C", "C", "H", "H", "H", "H", "H", "H", "H", "H", "H", "H", "H", "H", "H", "H"],
 "positions": [[-3.85, -1.25, 1.4], [-2.4, -0.91, 0.4], [-2.07, -2.15, -0.35], [-1.28, -0.88, 1.83], [-0.01, -0.39, 1.42], [0.16, 0.94, 1.32], [-0.94, 2.06, 1.74], [1.48, 1.22, 0.68], [1.37, 1.07, -0.83], [2.66, 1.15, -1.67], [2.05, 0.08, -2.6], [1.11, -0.32, -1.45], [-3.67, -2.14, 2.01], [-4.08, -0.38, 2.01], [-4.66, -1.45, 0.7], [-1.7, -0.26, 2.63], [-1.13, -1.91, 2.13], [2.22, 0.51, 1.06], [1.79, 2.23, 0.94], [0.63, 1.79, -1.21], [2.94, 2.11, -2.1], [3.51, 0.75, -1.11], [2.72, -0.68, -3.01], [1.5, 0.54, -3.42], [1.57, -1.1, -0.83], [0.09, -0.61, -1.67]]}

Bonds of each atom but hydrogen, with their lengths:
C1: S2 1.79, H13 1.09, H14 1.09, H15 1.09
S2: C1 1.79, O3 1.49, C4 1.82
O3: S2 1.49
C4: S2 1.82, O5 1.42, H16 1.10, H17 1.08
O5: C4 1.42, C6 1.34
C6: O5 1.34, S7 1.63, C8 1.49
S7: C6 1.63
C8: C6 1.49, C9 1.52, H18 1.09, H19 1.09
C9: C8 1.52, C10 1.54, C12 1.54, H20 1.10
C10: C9 1.54, C11 1.54, H21 1.09, H22 1.09
C11: C10 1.54, C12 1.54, H23 1.09, H24 1.09
C12: C9 1.54, C11 1.54, H25 1.10, H26 1.08

Double bonds: S2=O3, C6=S7

SMILES: C[S@](=O)COC(=S)CC1CCC1

{"atoms": ["C", "C", "C", "N", "C", "O", "C", "S", "C", "H", "H", "H", "H", "H", "H", "H", "H", "H", "H", "H"],
 "positions": [[-0.34, 1.12, -2.94], [-0.7, 0.05, -2.23], [0.18, -0.59, -1.2], [-0.42, -0.55, 0.13], [-0.71, -1.69, 0.8], [-1.15, -1.74, 1.94], [-0.6, 0.73, 0.77], [0.95, 1.52, 1.28], [1.46, 0.35, 2.55], [0.62, 1.58, -2.79], [-1.0, 1.55, -3.68], [-1.68, -0.4, -2.37], [0.36, -1.63, -1.44], [1.14, -0.08, -1.17], [-0.51, -2.59, 0.21], [-1.07, 1.43, 0.08], [-1.23, 0.58, 1.64], [2.39, 0.72, 2.97], [0.71, 0.29, 3.34], [1.63, -0.64, 2.13]]}

Bonds of each atom but hydrogen, with their lengths:
C1: C2 1.33, H10 1.08, H11 1.08
C2: C1 1.33, C3 1.50, H12 1.09
C3: C2 1.50, N4 1.46, H13 1.08, H14 1.09
N4: C3 1.46, C5 1.35, C7 1.44
C5: N4 1.35, O6 1.22, H15 1.09
O6: C5 1.22
C7: N4 1.44, S8 1.81, H16 1.09, H17 1.08
S8: C7 1.81, C9 1.80
C9: S8 1.80, H18 1.09, H19 1.09, H20 1.09

Double bonds: C1=C2, C5=O6

SMILES: C=CCN(C=O)CSC

{"atoms": ["C", "C", "C", "C", "S", "C", "O", "C", "C", "C", "C", "C", "F", "F", "F", "C", "C", "H", "H", "H", "H", "H", "H", "H", "H", "H", "H", "H"],
 "positions": [[-0.65, -1.97, 0.58], [-0.64, -0.64, 0.41], [-1.21, 0.27, 1.42], [-1.03, 0.19, 2.74], [0.12, -0.89, 3.56], [-1.11, -1.84, 4.46], [0.79, -0.03, 4.57], [-0.06, -0.01, -0.79], [0.57, 1.23, -0.7], [1.15, 1.82, -1.81], [1.09, 1.18, -3.04], [1.67, 1.85, -4.25], [1.87, 0.99, -5.25], [2.85, 2.42, -3.97], [0.87, 2.82, -4.71], [0.44, -0.05, -3.16], [-0.13, -0.63, -2.04], [-1.14, -2.42, 1.43], [-0.19, -2.63, -0.14], [-1.81, 1.09, 1.04], [-1.47, 0.91, 3.43], [-0.57, -2.51, 5.12], [-1.73, -2.4, 3.76], [-1.71, -1.15, 5.05], [0.64, 1.73, 0.26], [1.66, 2.77, -1.72], [0.38, -0.53, -4.12], [-0.65, -1.57, -2.14]]}

Bonds of each atom but hydrogen, with their lengths:
C1: C2 1.34, H18 1.08, H19 1.08
C2: C1 1.34, C3 1.47, C8 1.47
C3: C2 1.47, C4 1.33, H20 1.08
C4: C3 1.33, S5 1.78, H21 1.09
S5: C4 1.78, C6 1.80, O7 1.49
C6: S5 1.80, H22 1.08, H23 1.09, H24 1.09
O7: S5 1.49
C8: C2 1.47, C9 1.39, C17 1.40
C9: C8 1.39, C10 1.38, H25 1.08
C10: C9 1.38, C11 1.39, H26 1.08
C11: C10 1.39, C12 1.50, C16 1.40
C12: C11 1.50, F13 1.33, F14 1.34, F15 1.34
F13: C12 1.33
F14: C12 1.34
F15: C12 1.34
C16: C11 1.40, C17 1.38, H27 1.07
C17: C8 1.40, C16 1.38, H28 1.08

Double bonds: C1=C2, C3=C4, S5=O7
Aromatic bonds: C8:C9, C8:C17, C9:C10, C10:C11, C11:C16, C16:C17

SMILES: C=C(/C=C\[S@](C)=O)c1ccc(C(F)(F)F)cc1

{"atoms": ["O", "C", "C", "C", "C", "O", "C", "O", "C", "F", "F", "F", "H", "H", "H", "H", "H", "H", "H", "H", "H", "H", "H"],
 "positions": [[2.35, -0.58, -0.93], [2.6, -0.32, 0.46], [1.77, 0.88, 0.87], [0.28, 0.61, 1.08], [-0.42, -0.04, -0.11], [-0.13, 0.63, -1.33], [-1.93, 0.04, 0.07], [-2.41, 1.32, -0.22], [-2.68, -0.99, -0.77], [-2.55, -0.81, -2.08], [-3.99, -0.96, -0.49], [-2.25, -2.23, -0.48], [2.82, -1.37, -1.2], [3.66, -0.11, 0.6], [2.33, -1.2, 1.05], [2.18, 1.27, 1.8], [1.91, 1.66, 0.12], [0.15, -0.05, 1.94], [-0.22, 1.55, 1.3], [-0.12, -1.09, -0.2], [0.75, 0.36, -1.59], [-2.19, -0.19, 1.1], [-1.92, 1.62, -0.99]]}

Bonds of each atom but hydrogen, with their lengths:
O1: C2 1.44, H13 0.96
C2: O1 1.44, C3 1.52, H14 1.09, H15 1.09
C3: C2 1.52, C4 1.53, H16 1.09, H17 1.09
C4: C3 1.53, C5 1.53, H18 1.09, H19 1.09
C5: C4 1.53, O6 1.42, C7 1.52, H20 1.10
O6: C5 1.42, H21 0.96
C7: C5 1.52, O8 1.40, C9 1.53, H22 1.09
O8: C7 1.40, H23 0.96
C9: C7 1.53, F10 1.33, F11 1.34, F12 1.34
F10: C9 1.33
F11: C9 1.34
F12: C9 1.34

SMILES: OCCC[C@H](O)[C@@H](O)C(F)(F)F

{"atoms": ["O", "C", "C", "S", "C", "O", "C", "C", "C", "O", "O", "H", "H", "H", "H", "H", "H", "H", "H"],
 "positions": [[-0.69, 4.25, -0.7], [-0.41, 3.14, -0.33], [0.93, 2.79, 0.28], [1.62, 1.33, -0.51], [0.75, 0.09, 0.41], [-0.03, 0.35, 1.29], [1.1, -1.32, 0.01], [-0.03, -2.28, 0.32], [-1.25, -1.96, -0.51], [-1.32, -1.09, -1.33], [-2.27, -2.78, -0.22], [-1.11, 2.3, -0.42], [0.8, 2.56, 1.34], [1.62, 3.62, 0.15], [1.36, -1.34, -1.05], [1.99, -1.6, 0.58], [-0.32, -2.23, 1.37], [0.26, -3.31, 0.12], [-3.01, -2.51, -0.79]]}

Bonds of each atom but hydrogen, with their lengths:
O1: C2 1.20
C2: O1 1.20, C3 1.51, H12 1.10
C3: C2 1.51, S4 1.80, H13 1.09, H14 1.09
S4: C3 1.80, C5 1.77
C5: S4 1.77, O6 1.20, C7 1.51
O6: C5 1.20
C7: C5 1.51, C8 1.51, H15 1.09, H16 1.09
C8: C7 1.51, C9 1.51, H17 1.09, H18 1.09
C9: C8 1.51, O10 1.20, O11 1.34
O10: C9 1.20
O11: C9 1.34, H19 0.97

Double bonds: O1=C2, C5=O6, C9=O10

SMILES: O=CCSC(=O)CCC(=O)O

{"atoms": ["O", "C", "C", "C", "C", "C", "C", "Cl", "H", "H", "H", "H", "H", "H", "H", "H", "H"],
 "positions": [[0.76, 1.34, 3.1], [0.7, 1.69, 1.73], [0.08, 0.61, 0.91], [0.71, 0.0, -0.1], [0.15, -1.06, -0.96], [-1.32, -1.38, -0.99], [-0.7, -0.66, -2.14], [-0.5, -1.51, -3.66], [1.24, 0.51, 3.17], [1.69, 1.94, 1.34], [0.09, 2.6, 1.7], [-0.92, 0.31, 1.19], [1.73, 0.32, -0.34], [0.81, -1.89, -1.16], [-1.99, -0.81, -0.36], [-1.59, -2.41, -1.14], [-0.91, 0.39, -2.28]]}

Bonds of each atom but hydrogen, with their lengths:
O1: C2 1.42, H9 0.96
C2: O1 1.42, C3 1.49, H10 1.09, H11 1.10
C3: C2 1.49, C4 1.34, H12 1.08
C4: C3 1.34, C5 1.48, H13 1.10
C5: C4 1.48, C6 1.50, C7 1.51, H14 1.08
C6: C5 1.50, C7 1.49, H15 1.08, H16 1.08
C7: C5 1.51, C6 1.49, Cl8 1.75, H17 1.08
Cl8: C7 1.75

Double bond: C3=C4

SMILES: OC/C=C/[C@H]1C[C@@H]1Cl

{"atoms": ["F", "C", "C", "C", "C", "C", "N", "C", "C", "C", "C", "C", "C", "C", "H", "H", "H", "H", "H", "H", "H", "H", "H", "H"],
 "positions": [[0.14, -2.95, 0.59], [1.09, -1.93, 0.7], [1.12, -1.11, -0.55], [1.98, -1.49, -1.58], [2.06, -0.72, -2.73], [1.3, 0.44, -2.79], [0.47, 0.83, -1.82], [0.36, 0.06, -0.72], [-0.59, 0.57, 0.3], [-0.62, 1.94, 0.57], [-1.5, 2.45, 1.51], [-2.39, 1.6, 2.17], [-2.38, 0.24, 1.89], [-1.48, -0.27, 0.96], [0.84, -1.34, 1.57], [2.05, -2.42, 0.85], [2.58, -2.38, -1.47], [2.71, -0.99, -3.55], [1.35, 1.09, -3.65], [0.06, 2.59, 0.03], [-1.51, 3.51, 1.72], [-3.08, 2.0, 2.9], [-3.07, -0.42, 2.39], [-1.5, -1.33, 0.73]]}

Bonds of each atom but hydrogen, with their lengths:
F1: C2 1.40
C2: F1 1.40, C3 1.50, H15 1.08, H16 1.09
C3: C2 1.50, C4 1.39, C8 1.41
C4: C3 1.39, C5 1.39, H17 1.08
C5: C4 1.39, C6 1.39, H18 1.08
C6: C5 1.39, N7 1.33, H19 1.08
N7: C6 1.33, C8 1.35
C8: C3 1.41, N7 1.35, C9 1.48
C9: C8 1.48, C10 1.40, C14 1.39
C10: C9 1.40, C11 1.38, H20 1.08
C11: C10 1.38, C12 1.40, H21 1.08
C12: C11 1.40, C13 1.39, H22 1.08
C13: C12 1.39, C14 1.39, H23 1.08
C14: C9 1.39, C13 1.39, H24 1.08

Aromatic bonds: C3:C4, C3:C8, C4:C5, C5:C6, C6:N7, N7:C8, C9:C10, C9:C14, C10:C11, C11:C12, C12:C13, C13:C14

SMILES: FCc1cccnc1-c1ccccc1

{"atoms": ["O", "C", "C", "O", "C", "C", "C", "C", "C", "C", "C", "F", "F", "F", "C", "C", "H", "H", "H", "H", "H", "H", "H", "H", "H"],
 "positions": [[2.7, 2.11, 3.57], [2.49, 1.17, 2.84], [1.15, 0.97, 2.18], [0.25, 1.97, 2.59], [0.62, -0.41, 2.5], [-0.01, -1.2, 1.63], [-0.37, -0.88, 0.24], [-0.85, 0.38, -0.12], [-1.18, 0.66, -1.44], [-1.04, -0.33, -2.41], [-1.37, 0.0, -3.84], [-1.56, -1.1, -4.57], [-2.48, 0.74, -3.93], [-0.38, 0.7, -4.42], [-0.58, -1.59, -2.06], [-0.25, -1.86, -0.74], [3.26, 0.42, 2.62], [1.32, 1.04, 1.1], [0.76, 2.58, 3.14], [0.77, -0.76, 3.51], [-0.3, -2.19, 1.97], [-0.99, 1.14, 0.64], [-1.57, 1.63, -1.71], [-0.48, -2.36, -2.82], [0.1, -2.85, -0.47]]}

Bonds of each atom but hydrogen, with their lengths:
O1: C2 1.21
C2: O1 1.21, C3 1.51, H17 1.10
C3: C2 1.51, O4 1.41, C5 1.51, H18 1.10
O4: C3 1.41, H19 0.97
C5: C3 1.51, C6 1.33, H20 1.08
C6: C5 1.33, C7 1.47, H21 1.09
C7: C6 1.47, C8 1.40, C16 1.39
C8: C7 1.40, C9 1.39, H22 1.08
C9: C8 1.39, C10 1.39, H23 1.08
C10: C9 1.39, C11 1.50, C15 1.39
C11: C10 1.50, F12 1.33, F13 1.34, F14 1.34
F12: C11 1.33
F13: C11 1.34
F14: C11 1.34
C15: C10 1.39, C16 1.39, H24 1.09
C16: C7 1.39, C15 1.39, H25 1.08

Double bonds: O1=C2, C5=C6
Aromatic bonds: C7:C8, C7:C16, C8:C9, C9:C10, C10:C15, C15:C16

SMILES: O=C[C@H](O)/C=C\c1ccc(C(F)(F)F)cc1